Enthalpies of isomers (calculated, isolated molecules, 298.15 K):

**C5H10N2S (±0.18 kcal/mol)**

isomer: ΔH relative to the lowest isomer listed (kcal/mol)
- C=C[C@@H](N)S/C=C\N: 0.0
- C=C[C@@H](N)S/C=C/N: 1.7

**C9H8N4OS2 (±0.3 kcal/mol)**

- O/N=C/c1ncccc1CSc1nncs1: 0.0
- O/N=C\c1ncccc1CSc1nncs1: 2.3

**C17H23BrN2O2 (±0.3 kcal/mol)**

- ON[C@@H]1C[C@@H]([C@@H](O)c2ccc3c(c2)CCNC3)[C@@H]2CC[C@]12Br: 0.0
- ON[C@@H]1C[C@H]([C@@H](O)c2ccc3c(c2)CCNC3)[C@@H]2CC[C@]12Br: 1.0
- ON[C@@H]1C[C@@H]([C@H](O)c2ccc3c(c2)CCNC3)[C@@H]2CC[C@@]12Br: 19.5
- ON[C@@H]1C[C@@H]([C@@H](O)c2ccc3c(c2)CCNC3)[C@@H]2CC[C@@]12Br: 20.1

**C10H12F3NO (±0.7 kcal/mol)**

- NCC[C@@H](O)c1ccc(C(F)(F)F)cc1: 0.0
- CN(C)[C@@H](OC(F)(F)F)c1ccccc1: 8.5

**C13H11F3O2 (±0.8 kcal/mol)**

- C=C(/C=C/c1ccc(C(F)(F)F)cc1)OC(C)=O: 0.0
- C=C/C=C(\CO)C(=O)c1ccc(C(F)(F)F)cc1: 13.6

**C10H18O2 (±0.2 kcal/mol)**

- CC(C)(C)/C=C/[C@@H](C=O)CCO: 0.0
- CC(C)(C)/C=C\[C@@H](C=O)CCO: 4.3

**C12H11NO3 (±0.3 kcal/mol)**

- CC(=O)O[C@@H](O)/C=C/c1ccc(C#N)cc1: 0.0
- CC(=O)O[C@@H](O)/C=C\c1ccc(C#N)cc1: 2.0

**C8H13NO3 (±0.2 kcal/mol)**

- C=CCCC(=O)O/N=C/COC: 0.0
- C=CCCC(=O)O/N=C\COC: 0.6